# Computed bonds broken and formed (isolated molecules, 298.15 K, bond dissociation enthalpies in kJ/mol, ±1.9 kJ/mol)

2-carboxypyridine, O=C(O)c1ccccn1 + ammonia, N -> 2-aminopyridine, Nc1ccccn1 + formic acid, O=CO
Broken: C-C in 2-carboxypyridine, O=C(O)c1ccccn1 429.6, N-H in ammonia, N 448.6
Formed: C-N in 2-aminopyridine, Nc1ccccn1 439.2, C-H in formic acid, O=CO 411.6
ΔH = 878.2 - 850.8 = 27.4 kJ/mol

CC(=O)C1CCC(O)C1 + hydrogen fluoride, F -> fluoromethane, CF + O=CC1CCC(O)C1
Broken: C-C in CC(=O)C1CCC(O)C1 360.8, F-H in hydrogen fluoride, F 570.3
Formed: C-F in fluoromethane, CF 461.5, C-H in O=CC1CCC(O)C1 376.3
ΔH = 931.1 - 837.8 = 93.3 kJ/mol

SCC#CCS + hydrogen chloride, Cl -> SCC#CCCl + hydrogen sulfide, S
Broken: C-S in SCC#CCS 256.5, Cl-H in hydrogen chloride, Cl 431.1
Formed: C-Cl in SCC#CCCl 291.1, S-H in hydrogen sulfide, S 380.5
ΔH = 687.6 - 671.6 = 16.0 kJ/mol

CCCC(C)C#N + hydrogen chloride, Cl -> chloromethane, CCl + CCC(C)C#N
Broken: C-C in CCCC(C)C#N 376.0, Cl-H in hydrogen chloride, Cl 431.1
Formed: C-Cl in chloromethane, CCl 349.7, C-H in CCC(C)C#N 426.2
ΔH = 807.1 - 775.9 = 31.2 kJ/mol

CCCOCCN + hydrogen chloride, Cl -> CCCOCCl + methylamine, CN
Broken: C-C in CCCOCCN 335.8, Cl-H in hydrogen chloride, Cl 431.1
Formed: C-Cl in CCCOCCl 349.4, C-H in methylamine, CN 387.8
ΔH = 766.9 - 737.2 = 29.7 kJ/mol

CC1OC1N + hydrogen peroxide, OO -> CC1OC1O + hydroxylamine, NO
Broken: C-N in CC1OC1N 407.1, O-O in hydrogen peroxide, OO 209.5
Formed: C-O in CC1OC1O 441.2, N-O in hydroxylamine, NO 265.9
ΔH = 616.6 - 707.1 = -90.5 kJ/mol